Computed tautomers (isolated molecules, 298.15 K, from a machine-learned potential, ±1.9 kJ/mol)

tautomer A: tautomer B | ΔH (A to B) (kJ/mol) | ΔG (A to B) (kJ/mol) | B at equilibrium (%)
NC(=O)c1ncc(N)cn1: N=C1C=NC(C(=N)O)N=C1 | 174.7 | 176.3 | <1
NC(=O)c1ncc(N)cn1: N=C1C=NC(C(N)=O)N=C1 | 124.1 | 124.1 | <1
NC(=O)c1ncc(N)cn1: N=C(O)c1ncc(N)cn1 | 44.8 | 48.1 | <1
NC(=O)c1ncc(N)cn1: N=C1C=NC(=C(N)O)N=C1 | 98.1 | 100.2 | <1
NC(=O)c1ncc(O)cn1: N=C(O)C1=NCC(=O)C=N1 | 134.2 | 135.0 | <1
NC(=O)c1ncc(O)cn1: NC(=O)C1N=CC(=O)C=N1 | 100.0 | 98.4 | <1
NC(=O)c1ncc(O)cn1: N=C(O)C1N=CC(=O)C=N1 | 153.4 | 153.7 | <1
NC(=O)c1ncc(O)cn1: NC(O)=C1N=CC(=O)C=N1 | 52.6 | 55.4 | <1
NC(=O)c1ncc([N+](=O)[O-])cn1: N=C(O)c1ncc([N+](=O)[O-])cn1 | 47.8 | 50.8 | <1
NCc1cnc(Cc2ccccc2)nc1: NCC1=CNC(=Cc2ccccc2)N=C1 | 79.9 | 80.3 | <1